# Conformers (calculated, isolated molecules, atoms numbered as in the SMILES, hydrogens last, ±0.4 kJ/mol)

## C=C(C)c1cc[nH]n1

conformer	shape	energy above the lowest (kJ/mol)
1	C1-C2-C4-C5 0°	0.0
2	C1-C2-C4-C5 -179°	4.3

## C=CCc1cc(-c2ccc(C(F)(F)F)cc2)n[nH]1

conformer	shape	energy above the lowest (kJ/mol)
1	C1-C2-C3-C4 -115°; C2-C3-C4-C5 -141°; C5-C6-C7-C8 -173°; C9-C10-C11-F12 -151°	0.0
2	C1-C2-C3-C4 116°; C2-C3-C4-C5 140°; C5-C6-C7-C8 7°; C9-C10-C11-F12 59°	0.2
3	C1-C2-C3-C4 -4°; C2-C3-C4-C5 104°; C5-C6-C7-C8 175°; C9-C10-C11-F12 90°	2.2
4	C1-C2-C3-C4 3°; C2-C3-C4-C5 -104°; C5-C6-C7-C8 -11°; C9-C10-C11-F12 64°	2.6

## C=CCc1cc(-c2ccc(F)cc2)[nH]n1

conformer	shape	energy above the lowest (kJ/mol)
1	C1-C2-C3-C4 -119°; C2-C3-C4-C5 51°; C5-C6-C7-C8 151°	0.0
2	C1-C2-C3-C4 -4°; C2-C3-C4-C5 -76°; C5-C6-C7-C8 150°	1.7
3	C1-C2-C3-C4 121°; C2-C3-C4-C5 75°; C5-C6-C7-C8 31°	3.7
4	C1-C2-C3-C4 121°; C2-C3-C4-C5 72°; C5-C6-C7-C8 -31°	3.7

## C=CCc1cc(-c2ccc(N)cc2)n[nH]1

conformer	shape	energy above the lowest (kJ/mol)
1	C1-C2-C3-C4 -115°; C2-C3-C4-C5 -140°; C5-C6-C7-C8 11°; C9-C10-N11-H24 157°	0.0
2	C1-C2-C3-C4 115°; C2-C3-C4-C5 143°; C5-C6-C7-C8 -170°; C9-C10-N11-H24 156°	0.1
3	C1-C2-C3-C4 -4°; C2-C3-C4-C5 104°; C5-C6-C7-C8 171°; C9-C10-N11-H24 156°	2.0
4	C1-C2-C3-C4 -119°; C2-C3-C4-C5 36°; C5-C6-C7-C8 -167°; C9-C10-N11-H24 156°	3.9

## C=CCc1cc(-c2ccc([N+](=O)[O-])cc2)n[nH]1

conformer	shape	energy above the lowest (kJ/mol)
1	C1-C2-C3-C4 -115°; C2-C3-C4-C5 -138°; C5-C6-C7-C8 7°; C9-C10-N11-O12 -179°	0.0
2	C1-C2-C3-C4 -4°; C2-C3-C4-C5 103°; C5-C6-C7-C8 175°; C9-C10-N11-O12 0°	2.3
3	C1-C2-C3-C4 -118°; C2-C3-C4-C5 31°; C5-C6-C7-C8 -177°; C9-C10-N11-O12 180°	3.7
4	C1-C2-C3-C4 -119°; C2-C3-C4-C5 36°; C5-C6-C7-C8 14°; C9-C10-N11-O12 -179°	4.1

## C=CCc1cc(-c2cccs2)[nH]n1

conformer	shape	energy above the lowest (kJ/mol)
1	C1-C2-C3-C4 -119°; C2-C3-C4-C5 48°; C5-C6-C7-C8 -152°	0.0
2	C1-C2-C3-C4 121°; C2-C3-C4-C5 -52°; C5-C6-C7-C8 6°	1.1
3	C1-C2-C3-C4 4°; C2-C3-C4-C5 76°; C5-C6-C7-C8 -180°	2.4
4	C1-C2-C3-C4 122°; C2-C3-C4-C5 71°; C5-C6-C7-C8 -151°	3.3
5	C1-C2-C3-C4 122°; C2-C3-C4-C5 75°; C5-C6-C7-C8 152°	3.4